Reaction enthalpies from bond strengths, computed (gas phase, 298.15 K, bond dissociation enthalpies in kcal/mol, ±0.5 kcal/mol)

CCCC(=O)CN(C)C + Cl → CC(Cl)CC(=O)CN(C)C + [H][H]
Broken: C-H in CCCC(=O)CN(C)C 98.7, Cl-H in Cl 103.0
Formed: C-Cl in CC(Cl)CC(=O)CN(C)C 85.0, H-H in [H][H] 104.1
ΔH = 201.7 - 189.1 = 12.6 kcal/mol